Conformers (calculated, isolated molecules, atoms numbered as in the SMILES, hydrogens last, from a machine-learned potential, ±0.4 kJ/mol)

C#C[C@H]1[C@H](CS(=O)(=O)c2nc(C(C)(C)C)ns2)C[C@@H]1C(N)=O:

conformer	shape	ΔE (kJ/mol)
1	C3-C4-C5-S6 87°; C4-C5-S6-O7 180°; C5-S6-C9-N10 -41°; N10-C11-C12-C13 174°; C18-C19-C20-N21 173°	0.0
2	C3-C4-C5-S6 86°; C4-C5-S6-O7 179°; C5-S6-C9-N10 -39°; N10-C11-C12-C13 176°; C18-C19-C20-N21 137°	0.2
3	C3-C4-C5-S6 -179°; C4-C5-S6-O7 -44°; C5-S6-C9-N10 49°; N10-C11-C12-C13 -60°; C18-C19-C20-N21 159°	4.7
4	C3-C4-C5-S6 178°; C4-C5-S6-O7 -178°; C5-S6-C9-N10 -49°; N10-C11-C12-C13 -179°; C18-C19-C20-N21 125°	8.4
5	C3-C4-C5-S6 180°; C4-C5-S6-O7 -178°; C5-S6-C9-N10 -44°; N10-C11-C12-C13 -54°; C18-C19-C20-N21 131°	8.7

C#C[C@H]1[C@@H](CS(=O)(=O)c2nc(C(C)(C)C)ns2)C[C@@H]1C(N)=O:

conformer	shape	ΔE (kJ/mol)
1	C3-C4-C5-S6 -83°; C4-C5-S6-O7 -180°; C5-S6-C9-N10 -80°; N10-C11-C12-C13 -72°; C18-C19-C20-N21 170°	0.0
2	C3-C4-C5-S6 165°; C4-C5-S6-O7 169°; C5-S6-C9-N10 -67°; N10-C11-C12-C13 -176°; C18-C19-C20-N21 104°	0.3
3	C3-C4-C5-S6 172°; C4-C5-S6-O7 -53°; C5-S6-C9-N10 52°; N10-C11-C12-C13 -60°; C18-C19-C20-N21 102°	0.9
4	C3-C4-C5-S6 -173°; C4-C5-S6-O7 50°; C5-S6-C9-N10 -56°; N10-C11-C12-C13 -59°; C18-C19-C20-N21 146°	3.9
5	C3-C4-C5-S6 173°; C4-C5-S6-O7 -70°; C5-S6-C9-N10 -54°; N10-C11-C12-C13 59°; C18-C19-C20-N21 95°	6.6

Cc1cc(C(=O)O)ns1:

conformer	shape	ΔE (kJ/mol)
1	C3-C4-C5-O6 0°; C4-C5-O7-H14 0°; hydrogen bond O7-H···N8 2.08 Å	0.0
2	C3-C4-C5-O6 0°; C4-C5-O7-H14 -180°	7.3
3	C3-C4-C5-O6 179°; C4-C5-O7-H14 -180°	12.5

14
Cc1cc(C(=O)O)ns1 conformer 1, 0.0 kJ/mol
C -1.8240 1.4779 1.2132
C -0.9094 0.4342 0.6602
C 0.1281 0.5832 -0.2208
C 0.7390 -0.6644 -0.4797
C 1.9023 -0.8699 -1.3920
O 2.4249 0.0288 -1.9906
O 2.3141 -2.1392 -1.4852
N 0.2315 -1.7147 0.1400
S -1.0233 -1.2234 1.0743
H -1.7366 1.5418 2.2963
H -1.5705 2.4469 0.7910
H -2.8626 1.2592 0.9717
H 0.4456 1.5133 -0.6635
H 1.7408 -2.6737 -0.9149

14
Cc1cc(C(=O)O)ns1 conformer 2, 7.3 kJ/mol
C -1.4708 -1.0245 -2.0429
C -0.9687 -0.3697 -0.7974
C 0.3210 -0.2253 -0.3636
C 0.3561 0.4605 0.8762
C 1.6301 0.7541 1.5787
O 2.7067 0.4303 1.1429
O 1.4635 1.4079 2.7344
N -0.8041 0.8313 1.3871
S -1.9934 0.3545 0.3675
H -2.1283 -1.8604 -1.8100
H -2.0278 -0.3213 -2.6599
H -0.6325 -1.4004 -2.6241
H 1.1982 -0.5781 -0.8814
H 2.3502 1.5411 3.0924

14
Cc1cc(C(=O)O)ns1 conformer 3, 12.5 kJ/mol
C -1.1998 2.1865 -0.8932
C -0.8782 0.7700 -0.5434
C 0.2326 0.2715 0.0838
C 0.1400 -1.1373 0.2217
C 1.1692 -2.0027 0.8571
O 1.1019 -3.1914 0.9938
O 2.2242 -1.2668 1.2755
N -0.9512 -1.7093 -0.2550
S -1.9096 -0.5489 -0.8924
H -2.1205 2.5117 -0.4116
H -1.3223 2.3082 -1.9682
H -0.3941 2.8388 -0.5652
H 1.0650 0.8637 0.4270
H 2.8427 -1.8941 1.6700

C1CC([C@H]2CSCS2)C1:

conformer	shape	ΔE (kJ/mol)
1	C2-C3-C4-C5 68°	0.0
2	C2-C3-C4-C5 69°	2.1
3	C2-C3-C4-C5 74°	3.8
4	C2-C3-C4-C5 177°	5.0
5	C2-C3-C4-C5 74°	6.4

CC(C)(C)COc1ccnc(F)n1:

conformer	shape	ΔE (kJ/mol)
1	C1-C2-C5-O6 -61°; C2-C5-O6-C7 180°; C5-O6-C7-C8 180°	0.0
2	C1-C2-C5-O6 -178°; C2-C5-O6-C7 -105°; C5-O6-C7-C8 -180°	3.3
3	C1-C2-C5-O6 -60°; C2-C5-O6-C7 -180°; C5-O6-C7-C8 0°	14.1

CC[C@H]1CCC[C@H](NC(=O)[C@H]2CCC[C@@H](S(C)(=O)=O)[C@H](C)C2)C1:

conformer	shape	ΔE (kJ/mol)
1	C1-C2-C3-C4 172°; C6-C7-N8-C9 85°; C7-N8-C9-O10 -5°; N8-C9-C11-C12 150°; C14-C15-S16-C17 -65°; C2 on C3 equatorial; N8 on C7 axial	0.0
2	C1-C2-C3-C4 64°; C6-C7-N8-C9 158°; C7-N8-C9-O10 -6°; N8-C9-C11-C12 -104°; C14-C15-S16-C17 -164°; C2 on C3 equatorial; N8 on C7 axial	3.6
3	C1-C2-C3-C4 62°; C6-C7-N8-C9 76°; C7-N8-C9-O10 3°; N8-C9-C11-C12 -61°; C14-C15-S16-C17 -176°; C2 on C3 equatorial; N8 on C7 axial	4.9
4	C1-C2-C3-C4 -179°; C6-C7-N8-C9 158°; C7-N8-C9-O10 -4°; N8-C9-C11-C12 20°; C14-C15-S16-C17 82°; C2 on C3 axial; N8 on C7 equatorial	7.2
5	C1-C2-C3-C4 62°; C6-C7-N8-C9 156°; C7-N8-C9-O10 175°; N8-C9-C11-C12 149°; C14-C15-S16-C17 -173°; C2 on C3 equatorial; N8 on C7 axial	14.8